Calculated positions (Å), a relaxed molecule. Atoms in the order of the SMILES, hydrogens last

atom	x (Å)	y (Å)	z (Å)
C1	0.067	-1.599	2.260
C2	-0.453	-1.108	1.130
C3	-1.716	-1.539	0.613
C4	-2.774	-1.861	0.125
C5	-4.057	-2.266	-0.439
C6	0.226	-0.060	0.294
O7	1.457	0.295	0.879
C8	2.178	1.233	0.213
C9	1.864	1.860	-0.923
C10	2.777	2.877	-1.535
H11	-0.462	-2.351	2.824
H12	1.023	-1.248	2.617
H13	-4.817	-1.510	-0.250
H14	-4.391	-3.203	0.004
H15	-3.977	-2.407	-1.515
H16	0.386	-0.448	-0.717
H17	-0.422	0.819	0.211
H18	3.104	1.435	0.736
H19	0.936	1.647	-1.433
H20	3.677	3.007	-0.934
H21	2.288	3.848	-1.620
H22	3.085	2.582	-2.539

Bonds of each atom but hydrogen, with their lengths:
C1: C2 1.337, H11 1.079, H12 1.079
C2: C1 1.337, C3 1.431, C6 1.503
C3: C2 1.431, C4 1.209
C4: C3 1.209, C5 1.459
C5: C4 1.459, H13 1.089, H14 1.089, H15 1.088
C6: C2 1.503, O7 1.408, H16 1.095, H17 1.095
O7: C6 1.408, C8 1.358
C8: O7 1.358, C9 1.335, H18 1.083
C9: C8 1.335, C10 1.497, H19 1.080
C10: C9 1.497, H20 1.090, H21 1.090, H22 1.091

Double bonds: C1=C2, C8=C9
Triple bond: C3#C4

C8=C9 E: O7 and C10 on opposite sides

SMILES: C=C(C#CC)CO/C=C/C